**Computed reaction enthalpies from bond strengths (gas phase, 298.15 K, bond dissociation enthalpies in kcal/mol, from a machine-learned potential, ±0.4 kcal/mol)**

FCC1(S)CCC1 + [H][H] → CF + SC1CCC1; broken C-C in FCC1(S)CCC1 88.0, H-H in [H][H] 104.1; formed C-H in CF 101.0, C-H in SC1CCC1 94.6; ΔH 192.1 - 195.6 = -3.5 kcal/mol